## Proton affinities, calculated (gas phase, 298.15 K, ±0.4 kcal/mol)

### CS(=O)C=CCOO

ion formed: atom | proton affinity (kcal/mol)
- CS(=[OH+])C=CCOO: O | 216.1

### N#CCC=CCOO

- [NH+]#CCC=CCOO: N | 191.6
- N#CCC=CC[OH+]O: O | 189.0
- N#CCC=CCO[OH2+]: O | 181.2

### NC(=O)C=CCOO

- NC(=[OH+])C=CCOO: O | 212.7

### NCC=CCOO

- [NH3+]CC=CCOO: N | 225.8

### O=CC=CCOO

- OOCC=CC=[OH+]: O | 199.0
- O=CC=CC[OH+]O: O | 173.0
- O=CC=CCO[OH2+]: O | 168.2

### OC=CCOO

- OOCC=C[OH2+]: O | 189.5
- OC=CC[OH+]O: O | 188.8

### OCCC=CCOO

- OOCC=CCC[OH2+]: O | 203.3

### OOCC=CBr

- O[OH+]CC=CBr: O | 182.7
- [OH2+]OCC=CBr: O | 178.7